# Enthalpies of homolysis, computed (isolated molecules, 298.15 K, some bonds left out, from a machine-learned potential, ±2 kJ/mol)

## CC(=O)OCC(N)(O)S

bond,radicals formed,enthalpy of homolysis (kJ/mol)
C-S,CC(=O)OC[C](N)O + [SH],279
C-N,CC(=O)OC[C](O)S + [NH2],345
C-C,[CH2]OC(C)=O + N[C](O)S,346
S-H,CC(=O)OCC(N)(O)[S] + [H],363
C-O,CC([O])=O + [CH2]C(N)(O)S,370
C-O,CC(=O)OC[C](N)S + [OH],370
C-C,[CH3] + NC(O)(S)CO[C]=O,399
C-H,[CH2]C(=O)OCC(N)(O)S + [H],413
C-O,C[C]=O + NC(O)(S)C[O],414
N-H,CC(=O)OCC([NH])(O)S + [H],417
C-H,CC(=O)O[CH]C(N)(O)S + [H],421

## CN(C)C1CCCC(F)O1

bond,radicals formed,enthalpy of homolysis (kJ/mol)
C-N,[CH3] + C[N]C1CCCC(F)O1,337
C-N,C[N]C + FC1CCC[CH]O1,346
C-H,CN(C)[C]1CCCC(F)O1 + [H],396
C-H,[CH2]N(C)C1CCCC(F)O1 + [H],399
C-H,CN(C)C1CCC[C](F)O1 + [H],412
C-H,CN(C)C1C[CH]CC(F)O1 + [H],417
C-H,CN(C)C1[CH]CCC(F)O1 + [H],417
C-F,CN(C)C1CCC[CH]O1 + [F],495